Distorted molecules, calculated forces (eV/Å, ±0.009) and positions (Å). Atoms in the order of the SMILES, hydrogens last

CS[C@@H](O)/C=C\C(=O)C(F)F

Energy above the relaxed shape: 4.762 eV

Forces:
C1 4.474 -0.173 -0.448
S2 0.705 2.676 1.607
C3 2.493 -4.210 -1.662
O4 -13.019 -2.377 -4.341
C5 -0.721 2.267 0.656
C6 -0.523 -4.010 -5.317
C7 2.627 2.747 4.889
O8 1.746 -2.857 -5.560
C9 -0.657 4.959 -10.817
F10 1.384 0.783 -0.641
F11 -3.679 -5.012 11.253
H12 -6.445 -1.242 -0.660
H13 0.250 0.091 -0.416
H14 1.402 0.188 -0.067
H15 -0.221 0.247 1.272
H16 11.427 4.196 4.832
H17 0.251 -0.171 0.642
H18 -1.732 2.371 4.035
H19 0.238 -0.474 0.744

Positions:
C1 -0.833 -0.014 -3.356
S2 -0.533 0.729 -1.850
C3 -1.169 -0.402 -0.676
O4 -0.232 -1.687 -0.779
C5 -1.276 0.137 0.692
C6 -0.322 0.565 1.587
C7 1.032 0.081 1.483
O8 1.690 -0.352 0.641
C9 2.026 0.478 2.767
F10 1.780 1.879 2.785
F11 1.446 0.162 3.727
H12 -1.701 -0.395 -3.519
H13 -0.590 0.711 -4.108
H14 -0.324 -0.962 -3.478
H15 -2.038 -0.830 -1.200
H16 0.470 -1.419 -0.466
H17 -2.297 0.522 0.792
H18 -0.423 0.963 2.475
H19 3.068 0.317 2.507

COc1ccc(/C=C(/C)OC(C)=O)cc1

Energy above the relaxed shape: 2.689 eV

Forces:
C1 -4.656 0.271 1.402
O2 5.102 0.005 -2.947
C3 -1.852 0.129 -1.076
C4 -0.433 -1.008 -0.096
C5 -0.863 0.794 3.004
C6 1.981 -0.062 -4.771
C7 -4.989 -2.401 7.962
C8 0.077 -0.958 -8.268
C9 -1.632 2.701 4.627
O10 2.619 1.736 1.024
C11 9.018 -4.163 1.677
C12 -2.921 -0.981 3.751
O13 -7.439 4.912 -2.438
C14 0.688 -0.033 0.366
C15 -2.275 -0.154 2.510
H16 0.119 -0.015 -0.253
H17 0.117 0.724 0.144
H18 0.514 -1.003 0.654
H19 1.259 0.393 -0.516
H20 -0.845 -0.228 -0.342
H21 1.481 0.842 -0.141
H22 -0.180 0.445 -0.698
H23 -0.023 -0.252 -0.383
H24 2.470 -2.163 -1.563
H25 1.665 -1.614 -1.393
H26 -0.317 2.008 -0.511
H27 0.280 -0.051 -1.289
H28 -0.425 -0.044 -0.520
H29 1.458 0.170 0.084

Positions:
C1 -1.237 -0.147 4.912
O2 -0.199 -0.146 4.120
C3 -0.311 -0.323 2.766
C4 -1.585 -0.477 2.180
C5 -1.690 -0.731 0.772
C6 -0.609 -0.717 0.001
C7 -0.774 -0.877 -1.586
C8 0.055 -0.495 -2.426
C9 -0.290 -0.772 -4.016
O10 1.225 0.051 -2.236
C11 1.234 1.436 -2.399
C12 2.683 1.952 -2.151
O13 0.365 2.030 -2.748
C14 0.667 -0.512 0.543
C15 0.827 -0.306 1.878
H16 -0.935 0.050 5.943
H17 -1.771 -1.135 4.883
H18 -1.968 0.671 4.584
H19 -2.532 -0.593 2.774
H20 -2.654 -0.837 0.351
H21 -1.750 -1.405 -1.816
H22 -0.302 0.222 -4.412
H23 -1.271 -1.217 -4.032
H24 0.469 -1.305 -4.395
H25 3.426 1.513 -2.693
H26 2.762 2.981 -2.231
H27 2.819 1.761 -1.038
H28 1.603 -0.541 0.003
H29 1.730 -0.194 2.398